Calculated geometry and vibrations (gas phase, Å, at the energy minimum):

CC(C)CC(=S)[Si](C)(C)C, C8H18SSi:

Harmonic vibrations (cm^-1): 31, 62, 70, 111, 138, 149, 160, 166, 171, 195, 204, 220, 225, 248, 263, 329, 341, 372, 426, 508, 588, 654, 682, 700, 708, 765, 774, 829, 864, 866, 869, 888, 934, 955, 978, 1019, 1133, 1171, 1184, 1205, 1266, 1285, 1288, 1293, 1302, 1368, 1373, 1407, 1424, 1454, 1459, 1460, 1466, 1470, 1474, 1479, 1493, 1498, 1510, 1514, 3009, 3024, 3027, 3028, 3028, 3031, 3032, 3070, 3101, 3106, 3107, 3110, 3110, 3112, 3115, 3116, 3118, 3131
Zero-point energy: 151.3 kcal/mol
Entropy at 298.15 K (vibrations below 60 cm^-1 counted as 60): 511.2 J/(mol K)
Rotational constants (GHz): 1.170, 0.691, 0.560

28
CC(C)CC(=S)[Si](C)(C)C
C 0.5773 1.9536 1.2085
H 2.4024 -1.2586 2.7405
H -1.6392 -0.4587 1.5673
C -0.9119 -0.0190 -1.5670
C 0.6220 -0.0945 -1.4648
C -1.5338 -1.4079 -1.6225
H -2.6175 -1.3394 -1.7189
H 1.0171 0.9262 -1.5027
Si 0.7823 0.1142 1.4818
H 3.1457 0.2444 2.1954
H -1.3078 -1.9902 -0.7302
H -2.3826 0.8825 -2.8771
H 1.4769 2.3849 0.7663
C 1.0878 -0.7385 -0.1900
H -0.2630 2.1853 0.5534
H -1.1510 -1.9599 -2.4829
H -0.9291 0.3186 -3.7009
H 0.4043 2.4592 2.1602
S 1.7994 -2.2056 -0.1843
H -0.8811 1.8036 -2.7480
H -0.6491 -1.7017 2.3356
H 2.0529 0.2596 3.5819
C -0.7716 -0.6257 2.2063
H 1.0120 -0.6462 -2.3232
C -1.2992 0.7979 -2.7930
C 2.2337 -0.1915 2.6046
H -1.2926 0.4961 -0.6798
H -0.9844 -0.1888 3.1835

CC(C)CC(N)=S, C5H11NS:

Harmonic vibrations (cm^-1): 44, 82, 156, 234, 256, 302, 329, 368, 390, 421, 461, 604, 642, 769, 841, 901, 936, 966, 981, 1017, 1110, 1153, 1202, 1245, 1299, 1349, 1362, 1378, 1408, 1420, 1424, 1482, 1495, 1502, 1511, 1516, 1640, 3013, 3022, 3026, 3057, 3095, 3095, 3104, 3113, 3116, 3581, 3722
Zero-point energy: 98.8 kcal/mol
Entropy at 298.15 K (vibrations below 60 cm^-1 counted as 60): 384.0 J/(mol K)
Rotational constants (GHz): 3.416, 1.268, 1.155

18
CC(C)CC(N)=S
H -0.2740 2.8935 1.9690
H -0.5427 -1.3568 -2.3406
N -0.0011 2.3524 1.1675
C 0.7650 -1.0654 0.8558
H 1.1539 -1.1664 -1.8911
C -0.3672 0.6993 -0.5413
C -0.2295 -0.8012 -0.2660
C -0.8691 1.4668 0.6551
H -1.0775 0.8513 -1.3537
H 0.9038 2.4936 0.7587
H 0.6015 1.0937 -0.8657
H 0.2606 -2.5945 -1.3731
H 1.7567 -0.6950 0.5842
C 0.1816 -1.5211 -1.5427
H 0.8526 -2.1339 1.0497
H 0.4598 -0.5802 1.7828
S -2.3613 1.2212 1.3057
H -1.2132 -1.1573 0.0459

CC(C)CC(O)=S, C5H10OS:

Harmonic vibrations (cm^-1): 41, 77, 164, 229, 255, 299, 373, 383, 415, 478, 592, 669, 812, 838, 896, 936, 973, 980, 1103, 1127, 1150, 1200, 1238, 1299, 1327, 1372, 1380, 1410, 1426, 1438, 1481, 1493, 1501, 1512, 1515, 3029, 3031, 3041, 3050, 3102, 3108, 3114, 3117, 3121, 3733
Zero-point energy: 91.2 kcal/mol
Entropy at 298.15 K (vibrations below 60 cm^-1 counted as 60): 378.8 J/(mol K)
Rotational constants (GHz): 3.895, 1.190, 1.105

17
CC(C)CC(O)=S
H -0.9417 0.6474 -1.6268
C -1.3566 0.4164 -0.6460
C 1.4907 -0.4558 -1.1773
H 0.2276 1.3333 0.4655
H -1.6354 0.8301 2.0506
H -2.1009 1.1750 -0.4064
H -0.1289 0.0753 2.5763
H 1.5245 -0.7128 0.9072
H 0.3075 -1.6861 0.0670
C 0.7744 -0.7045 0.1121
H -1.3797 -0.8950 1.7954
S 1.4649 -1.4117 -2.4945
H -1.8659 -0.5463 -0.7196
O 2.1777 0.6938 -1.1338
C -0.2792 0.3668 0.4288
H 2.6093 0.7945 -1.9931
C -0.8883 0.0796 1.7945

CCC(=S)CC#N, C5H7NS:

Harmonic vibrations (cm^-1): 54, 75, 151, 212, 250, 340, 354, 380, 477, 564, 721, 810, 904, 944, 987, 1053, 1071, 1192, 1213, 1254, 1292, 1329, 1386, 1415, 1454, 1488, 1510, 1513, 2298, 3038, 3048, 3051, 3115, 3130, 3132, 3137
Zero-point energy: 69.1 kcal/mol
Entropy at 298.15 K (vibrations below 60 cm^-1 counted as 60): 373.9 J/(mol K)
Rotational constants (GHz): 3.038, 1.534, 1.136

14
CCC(=S)CC#N
H -0.3795 -0.9989 -1.2074
H 1.8592 -1.7709 -0.4167
C -0.9880 0.8925 0.7917
S -0.0238 2.4251 -1.2328
H -1.6321 1.7614 0.8971
C -0.2045 0.9892 -0.5081
C 0.4195 -0.2786 -1.0114
H 2.1879 -0.1685 0.2409
C 1.3980 -0.8789 0.0004
H -0.2777 0.9043 1.6220
C -1.7821 -0.3323 0.8958
H 0.9217 -0.0644 -1.9512
H 0.8971 -1.1700 0.9222
N -2.3955 -1.3101 0.9576

CCC(=S)CC(C)(C)C, C8H16S:

Harmonic vibrations (cm^-1): 43, 60, 118, 182, 224, 240, 246, 276, 278, 304, 324, 376, 383, 406, 419, 502, 553, 709, 751, 796, 890, 924, 951, 955, 964, 987, 1041, 1050, 1074, 1090, 1128, 1185, 1232, 1265, 1289, 1295, 1336, 1352, 1376, 1401, 1406, 1423, 1431, 1459, 1482, 1486, 1490, 1494, 1497, 1504, 1511, 1515, 1523, 3009, 3020, 3022, 3025, 3032, 3049, 3060, 3089, 3098, 3101, 3103, 3104, 3107, 3124, 3125, 3135
Zero-point energy: 140.7 kcal/mol
Entropy at 298.15 K (vibrations below 60 cm^-1 counted as 60): 433.8 J/(mol K)
Rotational constants (GHz): 2.066, 0.869, 0.732

25
CCC(=S)CC(C)(C)C
H -1.0661 1.4575 -2.3335
H 2.4528 0.3613 -1.8916
H 0.5821 1.5957 -2.9539
H -0.9650 -1.7995 3.4742
C -0.3988 -1.1392 0.7594
H -1.4523 -0.1649 3.9428
C 1.7398 -0.3499 -1.4714
C -0.6392 -0.6408 -0.6417
H -2.2326 -0.6547 1.6319
H 1.6029 -1.1608 -2.1876
H 2.1726 -0.7745 -0.5676
C -0.8251 -0.7417 3.2646
H -0.3334 0.1085 -3.2107
H -0.2680 2.0461 -0.0006
S 0.5947 -2.3865 1.0785
C -0.1361 0.9119 -2.4997
C 0.4169 0.3553 -1.1888
H -1.6128 -0.1420 -0.6689
H -0.6752 -1.4935 -1.3204
C 0.6567 1.5083 -0.2176
H 1.3602 2.2179 -0.6542
C -1.1799 -0.4188 1.8274
H -1.0935 0.6537 1.6359
H 0.2176 -0.5052 3.4700
H 1.0817 1.1558 0.7233

CCC(=S)CCOC, C6H12OS:

Harmonic vibrations (cm^-1): 42, 62, 102, 121, 196, 226, 238, 247, 295, 372, 426, 486, 583, 680, 776, 851, 947, 987, 1028, 1051, 1086, 1094, 1151, 1170, 1186, 1202, 1245, 1274, 1293, 1328, 1359, 1378, 1414, 1425, 1460, 1479, 1481, 1498, 1500, 1504, 1512, 1528, 2988, 2999, 3009, 3030, 3047, 3049, 3055, 3057, 3115, 3127, 3131, 3142
Zero-point energy: 108.7 kcal/mol
Entropy at 298.15 K (vibrations below 60 cm^-1 counted as 60): 415.4 J/(mol K)
Rotational constants (GHz): 2.314, 1.006, 0.867

20
CCC(=S)CCOC
H -1.5761 0.2273 -1.9951
H 0.5621 -3.1396 0.3836
C -0.2529 -1.2411 -1.2107
H 1.5438 -3.1332 -1.0989
H 0.9871 1.1290 0.5005
H -0.2939 1.4910 2.6438
H -1.0494 -1.8093 -0.7174
C 0.0623 1.7144 0.5294
C -0.6872 0.2048 -1.3664
H 0.2075 2.5154 -0.2042
H 2.2369 -2.5438 0.4282
C 1.3322 -2.5949 -0.1702
C -1.0064 0.8187 -0.0244
H 0.1110 0.7627 -1.8586
C -0.1852 2.2869 1.9095
O 0.9233 -1.2717 -0.4325
H -0.0664 -1.6864 -2.1948
S -2.3968 0.4707 0.7401
H 0.6474 2.9225 2.2069
H -1.0995 2.8766 1.9313